Distorted molecules, computed positions (Å) and forces (eV/Å, ±0.009). Atoms in the order of the SMILES, hydrogens last

## Nc1ccc([C@@H]2C[C@@H]2/C=C\C(=O)O)cc1

Energy above the relaxed shape: 6.64 eV

atom x y z Fx Fy Fz
N1 -2.29 2.41 3.19 -8.02 5.56 -13.78
C2 -1.80 1.55 2.38 7.66 -3.14 5.72
C3 -2.19 1.11 1.28 -6.32 -2.37 -10.84
C4 -1.74 0.07 0.42 7.29 -0.46 5.04
C5 -0.34 -0.50 0.93 -4.76 -0.09 0.97
C6 0.27 -1.75 0.28 -3.55 3.01 0.43
C7 1.66 -1.81 0.25 4.99 -2.57 3.48
C8 1.12 -1.35 -1.00 -1.69 -2.80 1.37
C9 1.19 -0.04 -1.42 1.48 4.29 2.80
C10 1.32 0.44 -2.60 0.94 2.85 -3.48
C11 1.29 -0.31 -3.82 -1.09 -6.33 -1.00
O12 1.13 -1.53 -4.08 0.07 1.11 2.33
O13 1.44 0.40 -4.85 0.80 2.60 -7.04
C14 0.01 -0.11 2.33 -1.16 -0.64 -5.16
C15 -0.59 0.90 2.94 -2.45 1.05 -1.53
H16 -2.24 2.47 4.01 1.77 0.34 15.07
H17 -3.26 2.86 2.87 3.01 -1.31 0.88
H18 -3.13 1.54 0.75 1.15 -0.15 1.49
H19 -2.05 -0.31 -0.50 -1.02 0.07 -1.17
H20 -0.37 -2.63 0.20 0.50 0.50 -0.08
H21 2.26 -1.12 0.84 -0.30 0.16 0.06
H22 2.09 -2.86 0.41 -0.32 1.62 -1.00
H23 1.01 -2.21 -1.55 -0.04 -0.78 -2.81
H24 1.42 0.88 -0.72 -0.79 -2.51 -0.26
H25 1.62 1.52 -2.86 -0.81 -1.58 0.99
H26 1.41 -0.20 -5.77 0.02 1.88 4.18
H27 0.85 -0.59 2.68 1.97 -0.96 1.22
H28 -0.22 1.28 3.82 0.70 0.67 2.12

## COP(=O)(OC)O[C@@H]1CCC[C@H](O)C1

Energy above the relaxed shape: 4.71 eV

atom x y z Fx Fy Fz
C1 1.53 -0.10 2.82 2.73 2.60 -1.14
O2 2.39 -0.47 1.63 -2.43 -0.85 -0.41
P3 1.45 -1.11 0.40 8.70 -2.35 4.20
O4 0.64 -2.17 0.81 -2.44 -3.89 0.90
O5 2.62 -1.46 -0.62 -0.18 -0.63 0.54
C6 3.50 -0.42 -0.98 0.89 0.37 -3.47
O7 0.85 0.06 -0.09 -5.99 7.72 -4.33
C8 -0.24 0.12 -1.26 7.81 3.05 -0.98
C9 -0.76 1.46 -1.23 -1.64 2.46 -1.10
C10 -1.68 1.73 -0.07 -2.95 1.57 0.72
C11 -2.86 0.75 -0.01 3.47 -2.22 -5.68
C12 -2.36 -0.72 -0.06 10.23 9.08 1.67
O13 -1.73 -0.86 1.22 -0.61 0.10 0.51
C14 -1.19 -0.81 -1.17 -5.97 -7.73 3.12
H15 1.00 -0.98 3.14 -0.11 -0.26 0.52
H16 0.80 0.73 2.46 1.31 -1.45 0.98
H17 2.41 0.31 3.53 -2.76 -1.02 -1.22
H18 4.05 -0.83 -1.93 -1.11 0.89 1.59
H19 2.91 0.51 -1.29 1.04 -1.19 0.67
H20 4.32 -0.20 -0.29 -0.69 -0.08 0.47
H21 0.50 -0.03 -2.15 -1.51 0.23 1.34
H22 -1.37 1.55 -2.19 0.87 0.24 1.03
H23 -0.01 2.22 -1.15 0.77 0.30 -0.67
H24 -1.13 1.73 0.88 -0.17 -0.12 -0.24
H25 -2.25 2.78 -0.12 1.81 -1.84 -0.16
H26 -3.35 0.85 0.81 -3.46 0.84 5.06
H27 -3.50 0.78 -0.91 -0.04 0.84 0.26
H28 -3.03 -1.33 -0.12 -7.55 -7.13 -1.52
H29 -1.08 -1.55 1.17 0.48 -0.53 0.02
H30 -0.83 -1.86 -1.02 0.15 0.76 -0.29
H31 -1.79 -0.90 -2.01 -0.66 0.25 -2.38

## COc1ccc([SiH2]C[Si](C)(C)C)cc1

Energy above the relaxed shape: 5.06 eV

atom x y z Fx Fy Fz
C1 1.56 -1.38 4.69 -0.67 -0.83 0.59
O2 1.47 -0.07 3.98 5.96 -2.81 7.87
C3 0.61 0.04 3.15 -8.97 1.46 -10.65
C4 0.52 1.33 2.45 3.99 0.49 5.55
C5 -0.23 1.76 1.48 -5.99 -2.74 -3.70
C6 -1.23 0.68 0.98 1.32 -0.03 -0.57
Si7 -2.21 0.97 -0.63 -1.45 -0.60 3.21
C8 -1.18 1.37 -2.02 0.47 -0.64 -1.83
Si9 0.14 0.11 -2.56 -2.12 -1.14 3.05
C10 -0.65 -1.60 -2.37 -0.31 -0.34 -0.15
C11 1.52 0.13 -1.36 2.28 4.02 -2.59
C12 0.60 0.46 -4.22 7.92 -2.12 0.96
C13 -1.17 -0.68 1.53 -1.87 2.44 -2.57
C14 -0.34 -0.98 2.53 4.01 6.20 2.06
H15 2.35 -1.36 5.53 -1.03 0.46 -1.81
H16 1.79 -2.14 3.88 -0.08 0.75 1.19
H17 0.56 -1.71 5.23 1.75 1.08 -1.40
H18 1.08 2.19 2.92 0.10 -1.25 -0.17
H19 -0.36 2.81 1.18 0.39 -0.94 0.08
H20 -3.11 -0.29 -0.84 0.81 1.02 -0.04
H21 -3.12 2.09 -0.16 0.20 -0.29 -0.73
H22 -1.90 1.45 -2.84 0.14 0.11 -0.26
H23 -0.66 2.30 -1.97 0.19 1.00 0.32
H24 -1.52 -1.72 -3.05 0.45 0.06 0.37
H25 0.13 -2.29 -2.73 -0.48 -0.08 0.43
H26 -1.01 -1.86 -1.33 0.67 0.31 -1.18
H27 2.38 -0.40 -1.76 0.01 -0.58 0.57
H28 1.97 1.23 -1.24 -0.93 -1.86 -0.70
H29 1.25 0.02 -0.38 -0.71 -1.39 2.71
H30 1.54 -0.32 -4.70 -2.48 1.95 1.78
H31 -0.03 0.37 -4.93 -4.91 -0.28 -4.79
H32 1.09 1.39 -4.24 0.36 1.19 -0.23
H33 -1.87 -1.47 1.12 0.96 1.16 0.46
H34 -0.19 -1.82 2.97 0.02 -5.78 2.18